**Reaction enthalpies from bond strengths, computed (gas phase, 298.15 K, bond dissociation enthalpies in kJ/mol, from a machine-learned potential, ±2 kJ/mol)**

CCCCC=O + CCl → CCCCC + O=CCl: ΔH -21.0 kJ/mol
  broken: C-C in CCCCC=O 350.0, C-Cl in CCl 349.7
  formed: C-C in CCCCC 373.6, C-Cl in O=CCl 347.1

CCCCCC(=O)OC + CCl → COC(=O)CCCC(C)C + Cl: ΔH -37.2 kJ/mol
  broken: C-H in CCCCCC(=O)OC 413.8, C-Cl in CCl 349.7
  formed: C-C in COC(=O)CCCC(C)C 369.6, H-Cl in Cl 431.1